**Reaction energies (computed, isolated molecules, 298.15 K, ±3 kJ/mol)**

reaction: type | heat of reaction (kJ/mol) | Gibbs energy of reaction (kJ/mol) | log10 K
C#CCC(=O)C=CCF + C (methane) = C#CCC=O + CC=CCF: exchange of groups with methane | 41.6 | 31.1 | -5.4
C#CCC=CC(=O)CN + C#N (hydrogen cyanide) = C#CCC=CC(O)(C#N)CN: addition of hydrogen cyanide to the carbonyl group | -47.0 | 4.4 | -0.8
C#CCC=CC(=O)CO + [H][H] (hydrogen) = C#CCCCC(=O)CO: hydrogenation of the C=C bond | -118.7 | -81.2 | 14.2
C#CCCC(=O)C=C + C#N (hydrogen cyanide) = C#CCCC(O)(C#N)C=C: addition of hydrogen cyanide to the carbonyl group | -36.8 | 13.9 | -2.4
C=CC(=O)CBr + O (water) = O=C(CBr)CCO: addition of water to the C=C bond | -42.9 | 5.4 | -0.9
C=CC(=O)CC(=O)O + BrBr (bromine) = O=C(O)CC(=O)C(Br)CBr: addition of bromine to the C=C bond | -107.3 | -60.6 | 10.6
C=CC(=O)CC(N)=O + Cl (hydrogen chloride) = NC(=O)CC(=O)CCCl: addition of hydrogen chloride to the C=C bond | -58.0 | -14.4 | 2.5
C=CC(=O)CC1CCC1 + ClCl (chlorine) = C=CC(=O)CC1CCC1Cl + Cl (hydrogen chloride): chlorination of a saturated carbon | -136.6 | -135.1 | 23.7
C=CC(=O)CCC(=O)O + ClCl (chlorine) = C=CC(=O)CC(Cl)C(=O)O + Cl (hydrogen chloride): chlorination of a saturated carbon | -106.6 | -103.9 | 18.2
C=CC(=O)CCC(C)=O + C (methane) = C=CC(C)=O + CCC(C)=O (2-butanone): exchange of groups with methane | 16.9 | 4.2 | -0.7
C=CC(=O)CCCl + Br (hydrogen bromide) = O=C(CCCl)CCBr: addition of hydrogen bromide to the C=C bond | -66.2 | -24.2 | 4.2
C=CC(=O)CCl + C (methane) = C=CC(C)=O + CCl (chloromethane): exchange of groups with methane | 0.5 | -3.5 | 0.6